Reaction energies, computed (isolated molecules, 298.15 K, ±0.5 kcal/mol)

reaction,heat of reaction (kcal/mol)
CO[SiH2]CC#N + ClCl ⇌ CO[SiH2]C(Cl)C#N + Cl,-21.4
CO[SiH2]CC#N + C ⇌ CC#N + CO[SiH2]C,1.0
CO[SiH2]CC#N + C ⇌ C#N + CC[SiH2]OC,12.1
CO[SiH2]CC#N + O ⇌ CO[SiH2]CC(N)=O,-17.8